Computed heats of reaction (gas phase, 298.15 K, ±0.7 kcal/mol):

{"reaction": "C=CC(N)SC=CC(F)F + bromine (BrBr) = NC(SC=CC(F)F)C(Br)CBr", "reaction_enthalpy_kcal_per_mol": -29.0, "gibbs_energy_of_reaction_kcal_per_mol": -17.0}
{"reaction": "C=CC(N)SC=CC(F)F + chlorine (ClCl) = C=CC(N)SC=CC(F)(F)Cl + hydrogen chloride (Cl)", "reaction_enthalpy_kcal_per_mol": -30.0, "gibbs_energy_of_reaction_kcal_per_mol": -29.3}